Isomers of C16H27N3OSi, calculated (isolated molecules, 298.15 K, ±0.04 eV)

isomer	relative enthalpy (eV)
CC(=O)[C@H]1CCC[C@@H](Nc2ccnnc2)C[C@@H]1[Si](C)(C)C	0.781
CN(C)[C@H]1CN[C@H]([Si](C)(C)C)[C@H]1NC(=O)c1ccccc1	0.000